Bonds broken and formed, computed (gas phase, 298.15 K, bond dissociation enthalpies in kcal/mol, from a machine-learned potential, ±0.6 kcal/mol)

NC(C=O)C(=O)NCOC(F)(F)F + S (hydrogen sulfide) → NC(C=O)C(=O)NCS + OC(F)(F)F: ΔH -4.0 kcal/mol
  broken: C-O in NC(C=O)C(=O)NCOC(F)(F)F 92.9, S-H in S (hydrogen sulfide) 90.9
  formed: C-S in NC(C=O)C(=O)NCS 68.3, O-H in OC(F)(F)F 119.5